Interaction energies, computed (gas phase, molecules kept rigid in the shapes that they have in contact, zero with the same shapes far apart, machine-learned potential, ±0.004 eV)

**CP(C)CCN and Fc1ccccc1, C···C**

| distance (Å) | interaction energy (eV) |
| --- | --- |
| 3.07 | -0.125 |
| 3.27 | -0.221 |
| 3.47 | -0.243 |
| 3.67 | -0.231 |
| 3.87 | -0.204 |
| 4.17 | -0.160 |
| 4.47 | -0.120 |
| 4.97 | -0.073 |
| 5.47 | -0.045 |
| 6.47 | -0.018 |
| 7.47 | -0.008 |
| 9.47 | -0.002 |

**C1CCCC1 and C1CCCC1, C···C**

| distance (Å) | interaction energy (eV) |
| --- | --- |
| 3.34 | -0.055 |
| 3.54 | -0.105 |
| 3.74 | -0.117 |
| 3.94 | -0.110 |
| 4.14 | -0.097 |
| 4.44 | -0.074 |
| 4.74 | -0.054 |
| 5.24 | -0.032 |
| 5.74 | -0.019 |
| 6.74 | -0.007 |
| 7.74 | -0.004 |
| 9.74 | -0.001 |

**F/C=C/C[SiH3] and C1CCOC1, Si···O**

| distance (Å) | interaction energy (eV) |
| --- | --- |
| 3.29 | -0.163 |
| 3.49 | -0.211 |
| 3.69 | -0.222 |
| 3.89 | -0.214 |
| 4.09 | -0.197 |
| 4.39 | -0.168 |
| 4.69 | -0.138 |
| 5.19 | -0.096 |
| 5.69 | -0.065 |
| 6.69 | -0.030 |
| 7.69 | -0.014 |
| 9.69 | -0.004 |

**F/C=C/P and c1cnc[nH]1, P···C**

| distance (Å) | interaction energy (eV) |
| --- | --- |
| 3.56 | -0.133 |
| 3.76 | -0.186 |
| 3.96 | -0.198 |
| 4.16 | -0.190 |
| 4.36 | -0.172 |
| 4.66 | -0.139 |
| 4.96 | -0.109 |
| 5.46 | -0.071 |
| 5.96 | -0.047 |
| 6.96 | -0.022 |
| 7.96 | -0.012 |
| 9.96 | -0.004 |

**CSCCCN and FC(F)F, N···C**

| distance (Å) | interaction energy (eV) |
| --- | --- |
| 2.84 | -0.100 |
| 3.04 | -0.204 |
| 3.24 | -0.227 |
| 3.44 | -0.214 |
| 3.64 | -0.188 |
| 3.94 | -0.145 |
| 4.24 | -0.109 |
| 4.74 | -0.069 |
| 5.24 | -0.044 |
| 6.24 | -0.021 |
| 7.24 | -0.012 |
| 9.24 | -0.005 |

**OB(O)N1CC1 and CS, H···S**

| distance (Å) | interaction energy (eV) |
| --- | --- |
| 2.05 | -0.140 |
| 2.25 | -0.256 |
| 2.45 | -0.282 |
| 2.65 | -0.266 |
| 2.85 | -0.234 |
| 3.15 | -0.180 |
| 3.45 | -0.134 |
| 3.95 | -0.081 |
| 4.45 | -0.050 |
| 5.45 | -0.021 |
| 6.45 | -0.010 |
| 8.45 | -0.004 |